**Bond dissociation enthalpies of COC(N)C(=O)NCN, calculated (gas phase, 298.15 K, ±2 kJ/mol)**

bond: radicals formed | bond dissociation enthalpy (kJ/mol)
- C-O: methoxy radical, C[O] + N[CH]C(=O)NCN | 323
- C-N: CO[CH]C(=O)NCN + amino radical, [NH2] | 338
- C-N: [CH2]NC(=O)C(N)OC + amino radical, [NH2] | 345
- C-C: CO[CH]N + NCN[C]=O | 350
- C-H: CO[C](N)C(=O)NCN + hydrogen atom, [H] | 353
- C-O: methyl radical, [CH3] + NCNC(=O)C(N)[O] | 356
- C-H: COC(N)C(=O)N[CH]N + hydrogen atom, [H] | 390
- C-N: COC(N)C([NH])=O + [CH2]N | 399
- C-H: [CH2]OC(N)C(=O)NCN + hydrogen atom, [H] | 411
- C-N: COC(N)[C]=O + [NH]CN | 416
- N-H: COC([NH])C(=O)NCN + hydrogen atom, [H] | 419
- N-H: COC(N)C(=O)NC[NH] + hydrogen atom, [H] | 428
- N-H: COC(N)C(=O)[N]CN + hydrogen atom, [H] | 461